## Proton affinities (calculated, isolated molecules, 298.15 K, from a machine-learned potential, ±0.5 kcal/mol)

### C#CCN(C)C(=O)CC(=O)O

ion formed	atom	proton affinity (kcal/mol)
C#CCN(C)C(=[OH+])CC(=O)O	O	219.9

### CN=CCc1ccccc1

ion formed	atom	proton affinity (kcal/mol)
C[NH+]=CCc1ccccc1	N	229.2

### COC12CCCCCC1CC(S(N)(=O)=O)C2

ion formed	atom	proton affinity (kcal/mol)
C[OH+]C12CCCCCC1CC(S(N)(=O)=O)C2	O	216.2
COC12CCCCCC1CC(S(N)(=O)=[OH+])C2	O	204.8

### C#CC(C)CCC=O

ion formed	atom	proton affinity (kcal/mol)
C#CC(C)CCC=[OH+]	O	194.8

### O=C(O)C1CCCC(Cl)O1

ion formed	atom	proton affinity (kcal/mol)
OC(=[OH+])C1CCCC(Cl)O1	O	197.6
O=C(O)C1CCCC(Cl)[OH+]1	O	191.1
O=C([OH2+])C1CCCC(Cl)O1	O	177.9

### Cc1ccc(C(C=O)C=CC(N)=O)cc1

ion formed	atom	proton affinity (kcal/mol)
Cc1ccc(C(C=O)C=CC(N)=[OH+])cc1	O	215.3